Proton affinities, computed (isolated molecules, 298.15 K, ±0.02 eV):

**O=Cc1cccc(C(=O)CCc2ccccc2)c1**

{"ion_formed": "O=Cc1cccc(C(=[OH+])CCc2ccccc2)c1", "atom": "O", "proton_affinity_ev": 9.060}
{"ion_formed": "O=C(CCc1ccccc1)c1cccc(C=[OH+])c1", "atom": "O", "proton_affinity_ev": 8.885}

**CCC(CCC#N)CNC(C)=O**

{"ion_formed": "CCC(CCC#N)CNC(C)=[OH+]", "atom": "O", "proton_affinity_ev": 9.525}
{"ion_formed": "CCC(CCC#[NH+])CNC(C)=O", "atom": "N", "proton_affinity_ev": 8.794}

**FCCc1cccc(S)c1**

{"ion_formed": "FCCc1cccc([SH2+])c1", "atom": "S", "proton_affinity_ev": 8.294}

**CN(C)c1cccc(NCC(F)(F)F)c1**

{"ion_formed": "C[NH+](C)c1cccc(NCC(F)(F)F)c1", "atom": "N", "proton_affinity_ev": 9.878}
{"ion_formed": "CN(C)c1cccc([NH2+]CC(F)(F)F)c1", "atom": "N", "proton_affinity_ev": 9.374}